Calculated conformers (gas phase, atoms numbered as in the SMILES, hydrogens last, machine-learned potential, ±0.4 kJ/mol):

CSc1n[nH]c(C[C@]23CCC[C@@H]2CC[C@H](NO)S3)n1

conformer	shape	relative energy (kJ/mol)
1	C1-S2-C3-N4 1°; N5-C6-C7-C8 -56°; C6-C7-C8-C9 -59°; C14-C15-N16-O17 165°; C15-N16-O17-H39 127°; C7 on C8 axial; C9 on C8 equatorial; C11 on C12 equatorial; N16 on C15 axial	0.00
2	C1-S2-C3-N4 178°; N5-C6-C7-C8 -82°; C6-C7-C8-C9 -66°; C14-C15-N16-O17 -174°; C15-N16-O17-H39 -125°; C7 on C8 axial; C9 on C8 equatorial; C11 on C12 equatorial; N16 on C15 axial; hydrogen bond N5-H···O17 2.01 Å	2.44
3	C1-S2-C3-N4 180°; N5-C6-C7-C8 -109°; C6-C7-C8-C9 -75°; C14-C15-N16-O17 162°; C15-N16-O17-H39 68°; C7 on C8 axial; C9 on C8 equatorial; C11 on C12 equatorial; N16 on C15 axial	2.59
4	C1-S2-C3-N4 -180°; N5-C6-C7-C8 -112°; C6-C7-C8-C9 -72°; C14-C15-N16-O17 70°; C15-N16-O17-H39 -123°; C7 on C8 axial; C9 on C8 equatorial; C11 on C12 equatorial; N16 on C15 axial	4.04
5	C1-S2-C3-N4 0°; N5-C6-C7-C8 -62°; C6-C7-C8-C9 -54°; C14-C15-N16-O17 -66°; C15-N16-O17-H39 127°; C7 on C8 axial; C9 on C8 equatorial; C11 on C12 equatorial; N16 on C15 axial	9.91

CSc1n[nH]cc1S[C@H]1CCC[C@H]2Nc3n[nH]nc3O[C@H](SC)[C@H]21

conformer	shape	relative energy (kJ/mol)
1	C1-S2-C3-N4 2°; C6-C7-S8-C9 -101°; C7-S8-C9-C10 84°; O20-C21-S22-C23 69°; S8 on C9 axial; N14 on C13 axial; C21 on C24 equatorial	0.00
2	C1-S2-C3-N4 -1°; C6-C7-S8-C9 83°; C7-S8-C9-C10 79°; O20-C21-S22-C23 66°; S8 on C9 axial; N14 on C13 axial; C21 on C24 equatorial	1.90
3	C1-S2-C3-N4 16°; C6-C7-S8-C9 -61°; C7-S8-C9-C10 -173°; O20-C21-S22-C23 56°; S8 on C9 equatorial; N14 on C13 equatorial; C21 on C24 axial	6.24
4	C1-S2-C3-N4 3°; C6-C7-S8-C9 -108°; C7-S8-C9-C10 68°; O20-C21-S22-C23 56°; S8 on C9 equatorial; N14 on C13 equatorial; C21 on C24 axial	7.91
5	C1-S2-C3-N4 -1°; C6-C7-S8-C9 106°; C7-S8-C9-C10 112°; O20-C21-S22-C23 67°; S8 on C9 axial; N14 on C13 axial; C21 on C24 equatorial	8.06

CSc1n[nH]cc1S[C@H]1CCC[C@H]2Nc3n[nH]nc3O[C@H](SC)[C@@H]21

conformer	shape	relative energy (kJ/mol)
1	C1-S2-C3-N4 -2°; C6-C7-S8-C9 93°; C7-S8-C9-C10 -55°; O20-C21-S22-C23 59°; S8 on C9 equatorial; N14 on C13 equatorial; C21 on C24 equatorial	0.00
2	C1-S2-C3-N4 1°; C6-C7-S8-C9 -104°; C7-S8-C9-C10 71°; O20-C21-S22-C23 67°; S8 on C9 equatorial; N14 on C13 equatorial; C21 on C24 equatorial	0.63
3	C1-S2-C3-N4 -115°; C6-C7-S8-C9 -86°; C7-S8-C9-C10 -69°; O20-C21-S22-C23 61°; S8 on C9 equatorial; N14 on C13 equatorial; C21 on C24 equatorial	4.14
4	C1-S2-C3-N4 -116°; C6-C7-S8-C9 -88°; C7-S8-C9-C10 -72°; O20-C21-S22-C23 60°; S8 on C9 equatorial; N14 on C13 equatorial; C21 on C24 equatorial	4.18

CSc1n[nH]cc1S[C@H]1CCC[C@H]2Nc3n[nH]nc3O[C@@H](SC)[C@H]21

conformer	shape	relative energy (kJ/mol)
1	C1-S2-C3-N4 -115°; C6-C7-S8-C9 -110°; C7-S8-C9-C10 74°; O20-C21-S22-C23 -56°; S8 on C9 equatorial; N14 on C13 equatorial; C21 on C24 axial	0.00
2	C1-S2-C3-N4 -115°; C6-C7-S8-C9 -63°; C7-S8-C9-C10 179°; O20-C21-S22-C23 -57°; S8 on C9 equatorial; N14 on C13 equatorial; C21 on C24 axial	0.12
3	C1-S2-C3-N4 4°; C6-C7-S8-C9 -104°; C7-S8-C9-C10 77°; O20-C21-S22-C23 -88°	10.83
4	C1-S2-C3-N4 3°; C6-C7-S8-C9 -104°; C7-S8-C9-C10 75°; O20-C21-S22-C23 -88°	10.84
5	C1-S2-C3-N4 2°; C6-C7-S8-C9 -109°; C7-S8-C9-C10 68°; O20-C21-S22-C23 44°; S8 on C9 equatorial; N14 on C13 equatorial; C21 on C24 axial	16.87

CSc1n[nH]cc1S[C@H]1CCC[C@H]2Nc3n[nH]nc3O[C@@H](SC)[C@@H]21

conformer	shape	relative energy (kJ/mol)
1	C1-S2-C3-N4 -19°; C6-C7-S8-C9 67°; C7-S8-C9-C10 -78°; O20-C21-S22-C23 -57°; S8 on C9 equatorial; N14 on C13 equatorial; C21 on C24 equatorial	0.00
2	C1-S2-C3-N4 -112°; C6-C7-S8-C9 -109°; C7-S8-C9-C10 78°; O20-C21-S22-C23 -57°; S8 on C9 equatorial; N14 on C13 equatorial; C21 on C24 equatorial	3.97
3	C1-S2-C3-N4 4°; C6-C7-S8-C9 -105°; C7-S8-C9-C10 75°; O20-C21-S22-C23 -61°	11.97
4	C1-S2-C3-N4 -113°; C6-C7-S8-C9 -108°; C7-S8-C9-C10 77°; O20-C21-S22-C23 -60°	18.07
5	C1-S2-C3-N4 111°; C6-C7-S8-C9 -23°; C7-S8-C9-C10 94°; O20-C21-S22-C23 -57°; S8 on C9 equatorial; N14 on C13 equatorial; C21 on C24 equatorial	20.54

CSc1n[nH]nc1NC(=O)c1ccccc1

conformer	shape	relative energy (kJ/mol)
1	C1-S2-C3-N4 23°; N6-C7-N8-C9 138°; C7-N8-C9-O10 3°; N8-C9-C11-C12 159°	0.00
2	C1-S2-C3-N4 82°; N6-C7-N8-C9 -122°; C7-N8-C9-O10 -3°; N8-C9-C11-C12 -156°	0.24
3	C1-S2-C3-N4 65°; N6-C7-N8-C9 34°; C7-N8-C9-O10 -4°; N8-C9-C11-C12 24°	9.73